# Computed reaction enthalpies from bond strengths (isolated molecules, 298.15 K, bond dissociation enthalpies in kcal/mol, machine-learned potential, ±0.5 kcal/mol)

CC(=O)NC(CC1CCC1)C(=O)O + [H][H] -> C + O=CNC(CC1CCC1)C(=O)O; broken C-C in CC(=O)NC(CC1CCC1)C(=O)O 89.0, H-H in [H][H] 104.1; formed C-H in C 104.7, C-H in O=CNC(CC1CCC1)C(=O)O 94.6; ΔH 193.1 - 199.3 = -6.2 kcal/mol

O=C(O)c1nnon1 + N -> NC(=O)O + c1nnon1; broken C-C in O=C(O)c1nnon1 108.2, N-H in N 107.2; formed C-N in NC(=O)O 104.0, C-H in c1nnon1 123.1; ΔH 215.4 - 227.1 = -11.7 kcal/mol

CC#CN + O -> NO + C#CC; broken N-C in CC#CN 118.8, O-H in O 118.6; formed N-O in NO 63.6, C-H in C#CC 133.4; ΔH 237.4 - 197.0 = 40.4 kcal/mol

C#CC(N)C(=O)OCC(C)(C)C + O -> CC(C)(C)COC(=O)O + C#CCN; broken C-C in C#CC(N)C(=O)OCC(C)(C)C 72.7, O-H in O 118.6; formed C-O in CC(C)(C)COC(=O)O 111.6, C-H in C#CCN 81.8; ΔH 191.3 - 193.4 = -2.1 kcal/mol